Conformers of CN(C[C@H](CF)c1ccccc1)C1CCCCCC1, calculated (isolated molecules, atoms numbered as in the SMILES, hydrogens last, machine-learned potential, ±0.4 kJ/mol)

| conformer | shape | energy above the lowest (kJ/mol) |
| --- | --- | --- |
| 1 | C1-N2-C3-C4 -75°; N2-C3-C4-C5 -57°; C3-C4-C5-F6 -58°; C3-C4-C7-C8 64°; C1-N2-C13-C14 164° | 0.00 |
| 2 | C1-N2-C3-C4 -66°; N2-C3-C4-C5 -53°; C3-C4-C5-F6 177°; C3-C4-C7-C8 -115°; C1-N2-C13-C14 -51° | 1.71 |
| 3 | C1-N2-C3-C4 -110°; N2-C3-C4-C5 -170°; C3-C4-C5-F6 62°; C3-C4-C7-C8 -107°; C1-N2-C13-C14 46° | 4.08 |
| 4 | C1-N2-C3-C4 -87°; N2-C3-C4-C5 -65°; C3-C4-C5-F6 172°; C3-C4-C7-C8 61°; C1-N2-C13-C14 42° | 4.47 |
| 5 | C1-N2-C3-C4 85°; N2-C3-C4-C5 -168°; C3-C4-C5-F6 -54°; C3-C4-C7-C8 -111°; C1-N2-C13-C14 -72° | 5.46 |